Enthalpies of isomers (calculated, isolated molecules, 298.15 K)

C5H11P (±0.7 kJ/mol):

{"isomer": "C/C=C/P(C)C", "enthalpy_above_the_lowest_of_these_kj_per_mol": 0.0}
{"isomer": "C/C=C\\P(C)C", "enthalpy_above_the_lowest_of_these_kj_per_mol": 4.4}

C6H9NS2 (±0.8 kJ/mol):

{"isomer": "N#C[C@H]1CC[C@@H](S)CS1", "enthalpy_above_the_lowest_of_these_kj_per_mol": 0.0}
{"isomer": "N#C[C@H]1CC[C@H](S)CS1", "enthalpy_above_the_lowest_of_these_kj_per_mol": 2.0}

C17H25N5OS (±4 kJ/mol):

{"isomer": "O=C(NC1(/N=C/c2ccsn2)CCNCC1)[C@H]1C[C@@H]2CCN[C@@H]2C1", "enthalpy_above_the_lowest_of_these_kj_per_mol": 0.0}
{"isomer": "CCO[C@H]1CSCCc2ccc([C@H](C)n3cnnn3)c(CN)c2C1", "enthalpy_above_the_lowest_of_these_kj_per_mol": 129.3}
{"isomer": "O[C@H]1[C@H](CNc2cccnc2)CS[C@@H]1/N=C/[C@H]1NC[C@@H]2NCC[C@H]12", "enthalpy_above_the_lowest_of_these_kj_per_mol": 96.8}

C11H13NO3 (±1 kJ/mol):

{"isomer": "N#Cc1ccc([C@H](O)[C@H](O)CCO)cc1", "enthalpy_above_the_lowest_of_these_kj_per_mol": 6.0}
{"isomer": "N#Cc1ccc([C@H](O)[C@@H](O)CCO)cc1", "enthalpy_above_the_lowest_of_these_kj_per_mol": 0.0}